Conformers of COc1ccc(C[C@@H](Cl)C(C)C)cc1, calculated (gas phase, atoms numbered as in the SMILES, hydrogens last, machine-learned potential, ±0.4 kJ/mol)

conformer: shape | energy above the lowest (kJ/mol)
- 1: C1-O2-C3-C4 1°; C5-C6-C7-C8 108°; C6-C7-C8-Cl9 174°; C7-C8-C10-C11 173° | 0.0
- 2: C1-O2-C3-C4 179°; C5-C6-C7-C8 101°; C6-C7-C8-Cl9 173°; C7-C8-C10-C11 172° | 0.3
- 3: C1-O2-C3-C4 180°; C5-C6-C7-C8 81°; C6-C7-C8-Cl9 69°; C7-C8-C10-C11 -59° | 2.7
- 4: C1-O2-C3-C4 -1°; C5-C6-C7-C8 76°; C6-C7-C8-Cl9 67°; C7-C8-C10-C11 -61° | 3.3
- 5: C1-O2-C3-C4 0°; C5-C6-C7-C8 81°; C6-C7-C8-Cl9 69°; C7-C8-C10-C11 -53° | 5.0